Bonds broken and formed (calculated, isolated molecules, 298.15 K, bond dissociation enthalpies in kcal/mol, ±0.6 kcal/mol)

CC(=O)Oc1ccc2ccc(O)nc2c1 + [H][H] → Oc1ccc2ccccc2n1 + CC(=O)O
Broken: C-O in CC(=O)Oc1ccc2ccc(O)nc2c1 100.1, H-H in [H][H] 104.1
Formed: C-H in Oc1ccc2ccccc2n1 112.7, O-H in CC(=O)O 109.3
ΔH = 204.2 - 222.0 = -17.8 kcal/mol